**Computed geometry (isolated molecules, Å, at the energy minimum)**

18
C5H7F2NO3
H 1.76 -0.97 0.34
H 0.57 -2.32 -1.42
C 0.68 -0.94 0.28
O 0.19 1.61 1.98
C -0.97 1.04 -0.06
H -1.19 1.82 -0.79
N 0.83 0.71 -1.53
H -1.84 0.38 -0.01
C 0.25 0.27 -0.48
C 0.20 -2.20 -0.41
H 0.27 -0.93 1.29
F 0.58 -3.28 0.32
H 2.29 0.36 -2.64
F -1.16 -2.21 -0.45
O -1.90 2.35 1.66
C -0.79 1.68 1.29
H -1.71 2.73 2.52
O 1.93 -0.10 -1.88
SMILES: O=C(O)C/C(CC(F)F)=N/O

18
C5H7F2NO3
H 2.05 -0.00 1.00
F 2.93 -1.74 0.56
H -1.89 0.26 -1.06
O -2.34 0.38 1.25
H -0.23 3.21 -1.65
O -0.64 2.35 -1.78
H -0.34 -0.27 -1.73
H 0.57 -2.05 1.44
N -1.30 -0.54 1.42
C 0.60 -1.55 0.47
C -0.56 -0.61 0.38
O 0.43 1.99 0.15
H -2.79 0.34 2.09
H 0.55 -2.31 -0.32
F 2.09 -0.40 -0.94
C 1.93 -0.85 0.33
C -0.27 1.59 -0.74
C -0.82 0.19 -0.86
SMILES: O=C(O)C/C(CC(F)F)=N\O

15
C7H7F
C 0.83 -1.51 -1.40
C 0.70 -0.84 -0.06
H -0.69 -0.12 2.14
C -2.62 2.45 1.62
H 0.99 -2.58 -1.44
H 0.86 -1.47 0.80
H -0.49 0.86 -0.75
F 0.01 -1.08 -2.40
C 1.91 -0.59 -0.97
C -1.83 1.55 1.45
H 2.87 -1.01 -0.68
C -0.89 0.49 1.27
H 1.94 0.37 -1.46
C -0.27 0.24 0.11
H -3.32 3.24 1.76
SMILES: C#C/C=C/[C@@H]1C[C@@H]1F

15
C7H7F
C 1.07 1.46 1.03
F 1.59 2.72 1.16
H 2.84 0.80 -0.08
C -0.68 -1.08 -0.36
H 0.20 -1.67 -0.14
H 0.47 1.18 1.88
C -2.94 -2.42 -0.59
H 0.85 1.77 -1.10
H -1.48 0.81 -0.75
C -0.59 0.25 -0.51
C 0.65 1.03 -0.34
H -3.85 -2.96 -0.68
H 1.88 -0.56 0.68
C 1.89 0.46 0.31
C -1.91 -1.79 -0.49
SMILES: C#C/C=C/[C@@H]1C[C@H]1F

15
C7H7F
H -0.85 1.01 -1.44
H 0.54 -0.44 0.94
H 2.16 -3.63 -0.41
C 0.19 -0.79 -1.71
H -1.39 0.43 2.33
C -1.23 0.86 1.35
C 1.59 -2.81 -0.78
F -0.15 2.76 0.30
H -0.00 -0.79 -2.78
C -0.02 1.68 1.12
H -2.11 1.17 0.82
C -0.29 0.22 -0.95
C 0.95 -1.88 -1.20
C -0.08 0.32 0.49
H 0.69 1.87 1.91
SMILES: C#C/C=C\[C@@H]1C[C@@H]1F

21
C5H12N2O2
H 2.18 -0.43 2.30
C 0.97 1.10 1.66
H 0.12 -0.34 -3.91
N -0.25 0.78 -0.42
O -0.59 -2.13 0.83
H 1.65 1.81 1.19
H 0.05 -1.54 1.26
C -0.73 -0.34 -0.80
H -2.23 -0.88 0.62
H 1.12 0.30 -2.58
H -1.10 0.57 1.52
H -0.39 1.11 -2.99
H 0.85 1.38 2.70
C -1.46 -1.37 0.03
H -1.95 -2.06 -0.66
N 1.47 -0.28 1.60
C -0.38 1.18 0.96
H -0.73 2.21 0.99
C 0.11 0.14 -2.94
O -0.60 -0.74 -2.08
H 1.89 -0.45 0.70
SMILES: CO/C(CO)=N/CCN